Distorted molecules, calculated positions (Å), relaxed positions (Å), forces (eV/Å, ±0.009) and work on the way back, half of force times distance (eV). Atoms in the order of the SMILES, hydrogens last

# CC#Cc1cc(CN)[nH]n1

atom x y z x0 y0 z0 Fx Fy Fz work
C1 -0.623 -0.583 -4.626 -0.628 -0.652 -4.655 2.842 -2.592 -0.746 0.093
C2 -0.428 -0.505 -3.166 -0.470 -0.572 -3.208 0.667 0.032 5.049 -0.121
C3 -0.274 -0.500 -1.883 -0.352 -0.520 -2.008 -1.520 -0.530 -11.560 0.787
C4 -0.222 -0.321 -0.594 -0.188 -0.415 -0.596 0.999 -1.696 7.271 0.089
C5 0.640 0.636 0.133 0.542 0.569 0.111 -3.358 -3.925 -2.509 0.324
C6 0.564 0.159 1.330 0.390 0.234 1.436 -1.938 -0.095 9.268 0.656
C7 0.934 0.881 2.772 0.922 0.818 2.702 5.503 -6.814 -5.473 0.373
N8 0.123 0.499 3.715 -0.011 0.550 3.797 -7.782 2.443 7.957 0.910
N9 -0.387 -0.919 1.511 -0.383 -0.874 1.453 5.091 4.752 -5.104 0.265
N10 -0.688 -1.326 0.323 -0.759 -1.293 0.235 -1.405 1.297 -4.077 0.251
H11 -1.623 -0.768 -4.886 -1.682 -0.648 -4.927 -1.505 0.274 -0.169 0.064
H12 -0.118 -1.664 -5.077 -0.182 -1.568 -5.042 -0.877 3.096 1.255 0.199
H13 -0.205 0.288 -5.189 -0.146 0.193 -5.142 -0.324 -0.858 0.570 0.045
H14 1.179 1.343 -0.320 1.091 1.397 -0.300 1.875 2.633 -1.200 -0.023
H15 1.912 0.309 2.952 1.868 0.338 2.953 -0.591 1.678 -0.073 0.037
H16 0.999 1.783 2.440 1.134 1.878 2.536 0.950 6.035 -1.031 0.301
H17 -0.820 1.144 3.651 -0.841 1.120 3.695 2.249 -2.308 -0.295 -0.002
H18 0.336 0.936 4.736 0.408 0.791 4.683 0.318 -1.609 -2.916 0.205
H19 -0.735 -1.323 2.272 -0.713 -1.342 2.278 -1.194 -1.811 3.786 0.015

Sum of the work: 4.468 eV. Energy above the relaxed shape: 4.665 eV

# C#CCOC(=O)OCC#CC

atom x y z x0 y0 z0 Fx Fy Fz work
C1 -1.100 -4.574 0.376 -1.086 -4.592 0.460 0.645 -3.965 2.879 0.161
C2 -1.294 -3.608 -0.266 -1.259 -3.591 -0.186 0.268 2.456 -1.127 -0.020
C3 -1.435 -2.383 -1.015 -1.482 -2.383 -0.975 -4.397 0.128 2.127 0.146
O4 -1.714 -1.200 -0.155 -1.671 -1.231 -0.145 1.442 -1.102 0.024 0.048
C5 -0.555 -0.725 0.361 -0.533 -0.704 0.322 1.079 -0.184 -1.635 0.042
O6 0.575 -1.016 0.053 0.577 -1.072 0.055 -0.429 -0.900 -0.226 0.025
O7 -0.813 0.251 1.164 -0.863 0.298 1.136 -2.605 0.967 1.228 0.071
C8 0.212 1.038 1.622 0.263 1.031 1.650 3.445 0.255 0.690 0.097
C9 0.816 1.965 0.666 0.769 1.994 0.680 -1.343 -0.570 0.379 0.026
C10 1.149 2.766 -0.154 1.181 2.793 -0.123 0.918 1.872 -1.244 0.021
C11 1.677 3.790 -1.119 1.687 3.749 -1.103 -0.585 -1.577 0.766 0.036
H12 -0.939 -5.455 1.037 -0.925 -5.472 1.030 -0.274 1.345 -1.157 -0.009
H13 -0.666 -2.176 -1.626 -0.646 -2.216 -1.650 2.644 0.637 -2.072 0.039
H14 -2.395 -2.486 -1.537 -2.402 -2.466 -1.545 0.477 0.304 -0.300 0.003
H15 1.086 0.478 1.988 1.044 0.331 1.939 -0.411 -0.723 -0.290 0.069
H16 -0.040 1.547 2.525 -0.123 1.536 2.531 -1.133 0.496 0.256 0.045
H17 2.654 4.107 -0.793 2.649 4.146 -0.784 0.209 0.285 0.114 0.006
H18 1.795 3.263 -2.055 1.823 3.268 -2.068 0.032 0.198 -0.427 0.004
H19 0.994 4.622 -1.230 0.997 4.580 -1.225 0.019 0.076 0.014 -0.002

Sum of the work: 0.805 eV. Energy above the relaxed shape: 0.789 eV

# CC(C)c1cccnc1C(N)=O

atom x y z x0 y0 z0 Fx Fy Fz work
C1 2.083 0.147 1.095 2.083 0.147 1.095 -0.004 0.023 -0.011 0.000
C2 0.792 -0.668 1.011 0.792 -0.668 1.011 -0.016 -0.011 0.035 0.000
C3 1.104 -2.162 1.059 1.104 -2.162 1.059 0.015 0.010 -0.034 0.000
C4 0.011 -0.270 -0.224 0.011 -0.270 -0.224 0.006 0.040 0.052 0.000
C5 0.209 -0.954 -1.426 0.209 -0.954 -1.426 -0.015 -0.005 -0.011 0.000
C6 -0.485 -0.599 -2.570 -0.485 -0.599 -2.570 0.010 -0.004 -0.004 0.000
C7 -1.396 0.444 -2.489 -1.396 0.444 -2.489 -0.005 -0.002 -0.039 0.000
N8 -1.611 1.116 -1.365 -1.611 1.116 -1.365 -0.034 0.053 0.105 0.000
C9 -0.917 0.785 -0.264 -0.917 0.785 -0.264 -0.271 0.201 0.002 0.000
C10 -1.224 1.659 0.931 -1.224 1.659 0.931 -0.834 1.137 0.859 0.000
N11 -2.346 2.472 0.834 -2.332 2.417 0.777 1.428 -4.817 -5.862 0.310
O12 -0.540 1.677 1.941 -0.540 1.677 1.941 0.186 -0.221 -0.122 0.000
H13 2.716 -0.055 0.228 2.716 -0.055 0.228 0.002 0.000 -0.001 0.000
H14 2.640 -0.122 1.992 2.640 -0.122 1.992 0.004 -0.006 0.008 0.000
H15 1.866 1.212 1.135 1.866 1.212 1.135 -0.001 -0.009 -0.001 0.000
H16 0.188 -0.416 1.879 0.188 -0.416 1.879 0.010 0.000 -0.017 0.000
H17 1.838 -2.452 0.307 1.838 -2.452 0.307 -0.005 -0.004 0.008 0.000
H18 0.209 -2.768 0.917 0.209 -2.768 0.917 -0.012 -0.006 -0.001 0.000
H19 1.529 -2.407 2.031 1.529 -2.407 2.031 0.006 -0.004 0.019 0.000
H20 0.908 -1.776 -1.463 0.908 -1.776 -1.463 0.000 0.003 0.005 0.000
H21 -0.332 -1.123 -3.503 -0.332 -1.123 -3.503 -0.003 0.006 0.014 0.000
H22 -1.974 0.749 -3.351 -1.974 0.749 -3.351 -0.007 0.004 0.000 0.000
H23 -2.529 3.103 1.482 -2.529 3.103 1.482 -0.839 3.258 3.309 0.000
H24 -2.755 2.464 -0.132 -2.755 2.464 -0.132 0.382 0.354 1.687 0.000

Sum of the work: 0.310 eV. Energy above the relaxed shape: 0.291 eV